Geometry (computed, gas phase, Å, at the energy minimum)

23
C8H10BrN2PS
N -2.011 1.075 -3.615
P -0.115 -1.423 2.334
H -2.049 -2.116 3.570
H -0.747 0.812 3.147
Br 2.703 -0.253 0.676
C -0.678 0.295 -1.556
H 1.123 0.302 -4.029
S -1.559 -0.404 -0.236
H 1.008 0.535 3.227
C -1.391 0.725 -2.698
C 0.029 0.083 3.378
C -1.904 -1.765 2.548
H -2.219 -2.559 1.874
N 1.661 0.904 -2.070
H 2.422 1.500 -3.892
H 0.749 1.981 -3.621
H 2.592 0.658 -1.779
C 1.470 1.179 -3.480
C 0.950 -0.175 0.003
H -2.526 -0.883 2.391
C 0.680 0.374 -1.291
C -0.137 -0.632 0.695
H -0.052 -0.215 4.423
SMILES: CNc1c(C#N)sc(P(C)C)c1Br

22
C7H9FN2O3
C 0.134 -0.183 -0.759
H -1.130 -1.607 1.837
F 1.376 1.687 0.235
C 0.619 1.278 -2.651
C -0.633 -1.200 -0.196
N -0.635 -1.030 1.183
H 0.900 1.702 4.146
N 0.427 -0.050 -2.092
C -1.343 -2.223 -0.885
O -2.035 -3.042 -0.048
C 0.575 0.609 0.326
O -1.359 -2.375 -2.093
C 0.085 0.063 1.502
H 0.765 1.178 -3.722
C 0.938 1.578 3.070
H 1.970 1.471 2.742
O 0.195 0.391 2.794
H 0.485 2.436 2.578
H -0.135 -0.678 -2.649
H -2.470 -3.686 -0.618
H -0.234 1.939 -2.473
H 1.506 1.741 -2.228
SMILES: CNc1c(C(=O)O)[nH]c(OC)c1F

24
C9H5F4N3O3
C -1.990 -0.121 1.493
H 0.711 0.627 -3.900
H 1.258 -0.038 -1.844
C 1.594 -0.148 0.534
N 0.268 -0.071 -2.016
C 0.124 -0.130 0.431
O 1.999 -0.178 1.855
N -3.980 -0.046 0.490
C -1.882 -0.047 -0.917
C -2.611 -0.062 0.257
F -2.529 -0.054 -2.084
C -0.173 0.499 -3.281
O -2.945 -0.135 2.441
C -0.620 -0.166 1.616
H -0.646 1.472 -3.148
H -0.864 -0.156 -3.801
C 3.346 -0.184 2.116
H -0.133 -0.220 2.575
O 2.388 -0.135 -0.367
C -0.480 -0.067 -0.874
N -4.191 -0.085 1.719
F 3.942 0.905 1.662
F 3.946 -1.246 1.610
F 3.467 -0.215 3.430
SMILES: CNc1c(C(=O)OC(F)(F)F)cc2onnc2c1F

44
C16H22BrClN2O2
C -3.290 -0.356 -1.077
C 2.408 2.715 -0.306
H -0.379 1.520 1.849
C 0.119 -3.458 0.169
H -3.241 1.715 -0.565
H 0.511 -5.256 -0.879
H 3.926 0.993 -1.858
C 1.781 0.755 -1.609
C -2.708 -1.594 -0.854
H -1.517 3.333 -0.328
O 0.077 2.252 -0.869
H -0.521 -5.504 0.539
H -1.302 0.008 3.399
C -0.670 2.851 0.158
C -0.738 -0.888 3.141
O 1.041 -2.669 0.070
H 2.043 3.632 0.156
H -1.870 -3.799 0.187
H -1.399 -1.752 3.270
H -0.102 3.620 0.692
H 2.187 3.450 -2.315
H 2.004 -0.251 -1.258
H 3.023 1.374 -3.317
C -1.210 -0.650 0.790
C -1.767 0.611 0.529
H 3.205 2.317 0.327
H 1.154 1.084 0.460
H 3.871 3.424 -1.786
Cl -3.308 -2.969 -1.727
C -2.807 0.741 -0.387
N -1.188 -3.069 0.309
N -0.213 -0.768 1.782
C 3.007 1.450 -2.232
H 1.218 -5.185 0.731
H 0.959 0.680 -2.320
C -1.677 -1.764 0.071
C 0.331 -4.950 0.151
C -1.171 1.821 1.175
C 1.315 1.656 -0.454
Br -2.463 2.735 2.335
C 2.922 2.893 -1.732
H -4.092 -0.263 -1.794
H 0.097 -0.977 3.833
H 0.432 -1.509 1.548
SMILES: CNc1c([C@H](Br)COC2CCCC2)ccc(Cl)c1NC(C)=O

47
C17H25N5
H -3.079 2.416 2.046
H 2.197 -2.841 1.810
C -3.288 0.667 -0.835
N 1.269 -0.541 -2.674
C 2.672 -0.420 -0.875
C -2.809 2.018 1.078
H -1.728 -1.677 -2.006
C 3.469 -0.360 1.826
C 1.694 -0.761 0.070
C -3.671 1.160 0.407
H 1.357 0.521 3.239
H -1.772 -3.141 0.903
H 2.032 -1.939 3.317
C -2.068 0.995 -1.424
N 2.483 -0.324 -2.186
H -3.955 0.007 -1.378
N 0.703 3.370 -0.874
C -1.592 2.373 0.512
N 0.055 2.180 -1.251
C -1.199 1.868 -0.734
H -1.046 0.976 -3.336
H 3.682 -0.198 -0.570
C -1.709 0.350 -2.738
H -0.049 -3.449 0.686
C -1.047 -1.027 -2.553
C -0.904 -2.909 0.288
H 4.134 -1.127 1.427
H -4.624 0.887 0.835
H -2.622 0.220 -3.321
H 0.616 -2.198 2.297
H 3.629 -0.309 2.903
H 1.394 1.393 1.702
C 0.281 -0.905 -1.857
H 0.185 1.998 -2.231
H 0.025 4.113 -0.735
C 1.148 0.438 2.171
C 1.997 -0.687 1.566
H -0.867 -1.467 -3.533
N -0.649 -1.469 0.359
H 1.180 3.216 0.004
H -0.928 3.031 1.053
C 0.442 -1.058 -0.466
H 0.087 0.245 2.032
H -1.084 -3.274 -0.729
C 1.684 -2.004 2.285
H 3.757 0.603 1.404
H -1.483 -0.962 0.086
SMILES: CNc1c(C(C)(C)C)cnnc1CCc1ccccc1NN

28
C8H9F3N4O3S
F -0.312 -3.229 1.637
H 0.334 0.582 2.183
H -1.536 1.017 -3.638
O 1.498 1.258 -2.900
H 2.836 1.391 -1.179
C -1.336 -2.886 0.839
C 0.130 0.446 -0.297
N -1.047 -0.728 -2.040
C 2.690 1.604 -0.125
C -0.330 -0.485 0.673
H -1.944 -0.855 2.876
N -1.389 -1.666 -1.168
H 3.218 2.505 0.184
H -0.559 -1.833 3.390
C -0.881 -0.838 3.103
F -2.428 -2.781 1.609
C 0.304 1.057 -2.787
H 2.966 0.766 0.511
C -0.240 0.248 -1.627
C -1.014 -1.604 0.093
H -0.311 1.848 -4.534
S 0.988 1.956 0.136
N -0.632 1.452 -3.669
O 0.813 2.167 1.553
N -0.109 -0.306 1.987
H -0.719 -0.166 3.940
O 0.549 2.975 -0.760
F -1.539 -3.894 0.011
SMILES: CNc1c(C(F)(F)F)nnc(C(N)=O)c1S(C)(=O)=O